# Geometry, computed (gas phase, Å, at the energy minimum)

32
C10H19NOS
H -0.136 4.356 -2.176
H 0.062 -0.333 -2.201
C -0.889 1.459 0.587
H 1.756 -0.782 0.337
N 1.550 -2.803 0.713
C -0.378 2.268 -1.751
H -2.017 -1.203 0.822
H -1.060 -2.307 2.886
H -0.651 2.436 1.007
C 0.056 3.669 -1.354
H 1.222 -3.640 0.245
H -0.631 -2.258 -0.827
C -0.212 -1.368 -0.339
H 1.353 -1.862 2.545
C -0.479 -0.181 -1.263
O 1.450 3.766 -1.098
H -0.517 4.027 -0.494
C -0.621 -2.445 1.897
S -0.504 0.277 1.894
H 1.646 3.277 -0.297
H -1.090 -3.328 1.452
C 0.884 -2.687 2.006
C -0.939 -1.247 1.004
H -1.447 2.288 -1.984
H -1.964 1.441 0.385
H -1.545 -0.166 -1.518
H 1.759 -1.797 -1.099
C -0.113 1.191 -0.698
H 0.955 1.194 -0.457
H 0.147 1.994 -2.669
C 1.279 -1.644 -0.131
H 1.075 -3.595 2.577
SMILES: OCC[C@H]1CS[C@@H]2CCNC[C@@H]2C1